Enthalpies of isomers of C5H9FN2OS (calculated, isolated molecules, 298.15 K, from a machine-learned potential, ±1.9 kJ/mol):

isomer: enthalpy above the lowest of these (kJ/mol)
C[S@@](=O)C[C@](N)(C#N)CF: 132
CC(=O)CNC(=S)NCF: 0